Reaction enthalpies from bond strengths (calculated, isolated molecules, 298.15 K, bond dissociation enthalpies in kJ/mol, ±2 kJ/mol)

CCCC#CCS + CCl → C + CC(Cl)CC#CCS
Broken: H-C in CCCC#CCS 417, C-Cl in CCl 350
Formed: H-C in C 438, C-Cl in CC(Cl)CC#CCS 360
ΔH = 767 - 798 = -31 kJ/mol

O=CC1CO1 + [H][H] → C=O + C1CO1
Broken: C-C in O=CC1CO1 370, H-H in [H][H] 435
Formed: C-H in C=O 368, C-H in C1CO1 435
ΔH = 805 - 803 = 2 kJ/mol

NCCc1nnsn1 + N → NCc1nnsn1 + CN
Broken: C-C in NCCc1nnsn1 308, N-H in N 449
Formed: C-N in NCc1nnsn1 316, C-H in CN 388
ΔH = 757 - 704 = 53 kJ/mol

CC(N)(O)CC(=O)O + CCl → CO + CC(N)(Cl)CC(=O)O
Broken: O-C in CC(N)(O)CC(=O)O 402, C-Cl in CCl 350
Formed: O-C in CO 384, C-Cl in CC(N)(Cl)CC(=O)O 342
ΔH = 752 - 726 = 26 kJ/mol